Enthalpies of homolysis, calculated (isolated molecules, 298.15 K, ±0.5 kcal/mol):

Oc1cnc(S)cn1:

bond: radicals formed; enthalpy of homolysis (kcal/mol)
S-H: Oc1cnc([S])cn1 + hydrogen atom, [H]; 82.7
C-S: Oc1cn[c]cn1 + sulfanyl radical, [SH]; 85.3
O-H: [O]c1cnc(S)cn1 + hydrogen atom, [H]; 90.8
C-H: Oc1[c]nc(S)cn1 + hydrogen atom, [H]; 108.6
C-H: Oc1cnc(S)[c]n1 + hydrogen atom, [H]; 108.7
C-O: hydroxyl radical, [OH] + Sc1cn[c]cn1; 114.1

CC(=O)ON1CCC(C#N)CC1:

N-O: CC([O])=O + N#CC1CC[N]CC1; 55.1
C-O: acetyl radical, C[C]=O + N#CC1CCN([O])CC1; 67.2
C-H: CC(=O)ON1CC[C](C#N)CC1 + hydrogen atom, [H]; 91.2
C-C: methyl radical, [CH3] + N#CC1CCN(O[C]=O)CC1; 92.3
C-H: CC(=O)ON1[CH]CC(C#N)CC1 + hydrogen atom, [H]; 95.7
C-H: [CH2]C(=O)ON1CCC(C#N)CC1 + hydrogen atom, [H]; 98.4
C-H: CC(=O)ON1C[CH]C(C#N)CC1 + hydrogen atom, [H]; 102.0
C-C: CC(=O)ON1CC[CH]CC1 + [C]#N; 119.9